Isomers of C5H7NO2S (calculated, gas phase, 298.15 K, ±0.4 kcal/mol):

isomer	enthalpy above the lowest of these (kcal/mol)
CC(=O)O/N=C/C=C\S	38.5
CS/C=C/C=C\[N+](=O)[O-]	81.8
CC(=O)O/C=C/C=N/S	19.8
CSC=C=CC[N+](=O)[O-]	97.2
COC(=O)/N=C/C=C\S	12.9
NC(=O)/C=C/C(=O)CS	0.0
CSCC#CC[N+](=O)[O-]	101.9
O=C(O)C/C=C/C=N/S	12.5
CS(=O)(=O)C/C=C\C#N	21.0
CS/N=C/C=C/C(=O)O	10.8
C[S@](=O)C=C=CC(N)=O	38.9
CS(=O)(=O)/C=C/CC#N	25.1